## Computed vibrations (gas phase, harmonic)

### N[C@@H](C(=O)NCOc1ccccc1)c1cccs1, C13H14N2O2S

Harmonic vibrations (cm^-1): 10, 25, 51, 58, 64, 103, 122, 165, 182, 241, 259, 295, 328, 354, 368, 404, 420, 458, 492, 516, 531, 551, 596, 619, 623, 632, 650, 706, 719, 721, 762, 769, 787, 794, 844, 846, 873, 893, 914, 917, 928, 984, 999, 1016, 1044, 1059, 1069, 1073, 1098, 1105, 1128, 1161, 1170, 1172, 1200, 1231, 1235, 1266, 1270, 1306, 1334, 1336, 1363, 1364, 1405, 1426, 1480, 1492, 1529, 1535, 1562, 1574, 1628, 1640, 1651, 1750, 2961, 3085, 3142, 3183, 3191, 3199, 3203, 3209, 3214, 3223, 3252, 3507, 3587, 3607
Zero-point energy: 669 kJ/mol
Entropy at 298.15 K (vibrations below 60 cm^-1 counted as 60): 538.7 J/(mol K)
Rotational constants (GHz): 0.501, 0.351, 0.289

### N[C@@H](C(=O)NCS)[C@@H]1CO1, C5H10N2O2S

Harmonic vibrations (cm^-1): 52, 76, 96, 114, 146, 188, 225, 276, 313, 345, 352, 419, 479, 538, 605, 674, 694, 751, 808, 820, 868, 891, 938, 981, 1050, 1075, 1090, 1121, 1153, 1172, 1191, 1219, 1262, 1288, 1295, 1329, 1340, 1406, 1444, 1466, 1539, 1565, 1680, 1738, 2705, 3052, 3104, 3116, 3163, 3169, 3218, 3503, 3543, 3581
Zero-point energy: 420 kJ/mol
Entropy at 298.15 K (vibrations below 60 cm^-1 counted as 60): 434.6 J/(mol K)
Rotational constants (GHz): 1.698, 0.807, 0.654

### N[C@@H](C(=O)NCS)c1ccccc1, C9H12N2OS

Harmonic vibrations (cm^-1): 25, 30, 55, 91, 109, 212, 229, 240, 272, 308, 338, 375, 410, 420, 484, 509, 596, 618, 627, 673, 694, 707, 728, 765, 801, 845, 862, 892, 926, 949, 992, 1008, 1018, 1049, 1068, 1089, 1106, 1117, 1160, 1175, 1200, 1225, 1267, 1305, 1326, 1335, 1348, 1355, 1382, 1465, 1488, 1531, 1544, 1634, 1650, 1657, 1743, 2701, 3034, 3101, 3166, 3180, 3187, 3195, 3202, 3209, 3504, 3590, 3598
Zero-point energy: 531 kJ/mol
Entropy at 298.15 K (vibrations below 60 cm^-1 counted as 60): 471.3 J/(mol K)
Rotational constants (GHz): 1.004, 0.468, 0.404